**Tautomers, computed (gas phase, 298.15 K, from a machine-learned potential, ±1.9 kJ/mol)**

| tautomer A | tautomer B | ΔH (A to B) (kJ/mol) | ΔG (A to B) (kJ/mol) |
| --- | --- | --- | --- |
| N=C(O)N1CCCC1 | NC(=O)N1CCCC1 | -61.9 | -61.8 |
| NCN1CCC(=C(O)O)C1 | NCN1CCC(C(=O)O)C1 | -104.4 | -98.9 |
| NCN1CCC(=C(N)O)C1 | NCN1CCC(C(N)=O)C1 | -103.6 | -101.1 |
| N=C(O)C1CCN(CN)C1 | NCN1CCC(C(N)=O)C1 | -46.6 | -49.4 |
| NCN1CCC(=[N+]([O-])O)C1 | NCN1CCC([N+](=O)[O-])C1 | -43.4 | -42.6 |
| NN1CCC(=CO)C1 | NN1CCC(C=O)C1 | -30.1 | -30.9 |
| OC(O)=C1CCN(C(F)(F)F)C1 | O=C(O)C1CCN(C(F)(F)F)C1 | -101.2 | -98.3 |
| OC(O)=C1CCN(C2CC2)C1 | O=C(O)C1CCN(C2CC2)C1 | -104.8 | -102.2 |
| OCN1CCC(=C(O)O)C1 | O=C(O)C1CCN(CO)C1 | -104.2 | -101.6 |